**Bond dissociation enthalpies (calculated, gas phase, 298.15 K, ±0.5 kcal/mol)**

CN(CCO)C(=O)CC(N)=O:

bond,radicals formed,bond dissociation enthalpy (kcal/mol)
N-H,CN(CCO)C(=O)CC([NH])=O + [H],116.9
O-H,CN(CC[O])C(=O)CC(N)=O + [H],107.7
C-N,CN(CCO)C(=O)C[C]=O + [NH2],103.9
C-O,[CH2]CN(C)C(=O)CC(N)=O + [OH],98.1
C-H,CN([CH]CO)C(=O)CC(N)=O + [H],96.2
C-H,CN(CCO)C(=O)[CH]C(N)=O + [H],94.8
C-N,C[N]C(=O)CC(N)=O + [CH2]CO,94.4
C-N,C[N]CCO + NC(=O)C[C]=O,94.3
C-H,CN(C[CH]O)C(=O)CC(N)=O + [H],94.3
C-H,[CH2]N(CCO)C(=O)CC(N)=O + [H],93.6
C-N,[CH3] + NC(=O)CC(=O)[N]CCO,91.5
C-C,[CH2]C(=O)N(C)CCO + N[C]=O,87.3
C-C,CN([C]=O)CCO + [CH2]C(N)=O,86.8
C-C,[CH2]N(C)C(=O)CC(N)=O + [CH2]O,82.4

CN(CCO)C(=O)CC1CC1:

bond,radicals formed,bond dissociation enthalpy (kcal/mol)
C-H,CN(CCO)C(=O)CC1[CH]C1 + [H],108.5
C-H,CN(CCO)C(=O)C[C]1CC1 + [H],106.1
O-H,CN(CC[O])C(=O)CC1CC1 + [H],105.4
C-O,[CH2]CN(C)C(=O)CC1CC1 + [OH],96.8
C-C,[CH2]C(=O)N(C)CCO + [CH]1CC1,94.7
C-H,CN([CH]CO)C(=O)CC1CC1 + [H],94.1
C-H,[CH2]N(CCO)C(=O)CC1CC1 + [H],92.2
C-H,CN(C[CH]O)C(=O)CC1CC1 + [H],92.0
C-N,C[N]C(=O)CC1CC1 + [CH2]CO,91.4
C-H,CN(CCO)C(=O)[CH]C1CC1 + [H],90.3
C-N,C[N]CCO + O=[C]CC1CC1,89.8
C-N,[CH3] + O=C(CC1CC1)[N]CCO,87.9
C-C,CN([C]=O)CCO + [CH2]C1CC1,83.4
C-C,[CH2]N(C)C(=O)CC1CC1 + [CH2]O,81.8

CN(CCO)C(=O)CC=O:

bond,radicals formed,bond dissociation enthalpy (kcal/mol)
O-H,CN(CC[O])C(=O)CC=O + [H],106.3
C-O,[CH2]CN(C)C(=O)CC=O + [OH],96.7
C-H,CN([CH]CO)C(=O)CC=O + [H],94.9
C-N,C[N]C(=O)CC=O + [CH2]CO,93.2
C-H,[CH2]N(CCO)C(=O)CC=O + [H],92.7
C-H,CN(C[CH]O)C(=O)CC=O + [H],92.5
C-N,C[N]CCO + O=[C]CC=O,92.1
C-H,CN(CCO)C(=O)[CH]C=O + [H],91.9
C-H,CN(CCO)C(=O)C[C]=O + [H],90.7
C-N,[CH3] + O=CCC(=O)[N]CCO,89.2
C-C,[CH2]N(C)C(=O)CC=O + [CH2]O,81.3
C-C,[CH2]C(=O)N(C)CCO + [CH]=O,79.6
C-C,CN([C]=O)CCO + [CH2]C=O,79.2

CN(CCO)C(=O)CCN:

bond,radicals formed,bond dissociation enthalpy (kcal/mol)
O-H,CN(CC[O])C(=O)CCN + [H],107.5
N-H,CN(CCO)C(=O)CC[NH] + [H],100.9
C-O,[CH2]CN(C)C(=O)CCN + [OH],98.2
C-H,CN(CCO)C(=O)[CH]CN + [H],98.1
C-H,CN([CH]CO)C(=O)CCN + [H],96.1
C-H,CN(CCO)C(=O)C[CH]N + [H],95.5
C-N,C[N]C(=O)CCN + [CH2]CO,94.0
C-H,CN(C[CH]O)C(=O)CCN + [H],93.9
C-H,[CH2]N(CCO)C(=O)CCN + [H],93.1
C-N,C[N]CCO + NCC[C]=O,93.0
C-N,[CH3] + NCCC(=O)[N]CCO,90.8
C-C,CN([C]=O)CCO + [CH2]CN,90.7
C-N,[CH2]CC(=O)N(C)CCO + [NH2],89.3
C-C,[CH2]C(=O)N(C)CCO + [CH2]N,82.7
C-C,[CH2]N(C)C(=O)CCN + [CH2]O,82.1

CN(CCO)C(=O)CCc1ccccc1:

bond,radicals formed,bond dissociation enthalpy (kcal/mol)
C-H,CN(CCO)C(=O)CCc1[c]cccc1 + [H],113.6
C-H,CN(CCO)C(=O)CCc1cc[c]cc1 + [H],113.1
C-H,CN(CCO)C(=O)CCc1c[c]ccc1 + [H],112.6
O-H,CN(CC[O])C(=O)CCc1ccccc1 + [H],106.4
C-C,[CH2]CC(=O)N(C)CCO + [c]1ccccc1,104.6
C-O,[CH2]CN(C)C(=O)CCc1ccccc1 + [OH],97.1
C-H,CN(CCO)C(=O)[CH]Cc1ccccc1 + [H],95.4
C-H,CN([CH]CO)C(=O)CCc1ccccc1 + [H],95.2
C-H,CN(C[CH]O)C(=O)CCc1ccccc1 + [H],93.6
C-H,[CH2]N(CCO)C(=O)CCc1ccccc1 + [H],92.7
C-N,C[N]C(=O)CCc1ccccc1 + [CH2]CO,92.2
C-N,C[N]CCO + O=[C]CCc1ccccc1,91.8
C-H,CN(CCO)C(=O)C[CH]c1ccccc1 + [H],91.1
C-N,[CH3] + O=C(CCc1ccccc1)[N]CCO,90.0
C-C,CN([C]=O)CCO + [CH2]Cc1ccccc1,89.1
C-C,[CH2]N(C)C(=O)CCc1ccccc1 + [CH2]O,82.2
C-C,[CH2]C(=O)N(C)CCO + [CH2]c1ccccc1,76.1

CN(CCO)C(=O)CO:

bond,radicals formed,bond dissociation enthalpy (kcal/mol)
O-H,CN(CCO)C(=O)C[O] + [H],108.9
O-H,CN(CC[O])C(=O)CO + [H],105.3
C-O,[CH2]CN(C)C(=O)CO + [OH],96.0
C-H,CN([CH]CO)C(=O)CO + [H],94.2
C-N,C[N]CCO + O=[C]CO,93.2
C-H,[CH2]N(CCO)C(=O)CO + [H],92.8
C-N,C[N]C(=O)CO + [CH2]CO,92.8
C-O,[CH2]C(=O)N(C)CCO + [OH],92.7
C-H,CN(C[CH]O)C(=O)CO + [H],92.2
C-N,[CH3] + O=C(CO)[N]CCO,90.1
C-C,CN([C]=O)CCO + [CH2]O,85.6
C-H,CN(CCO)C(=O)[CH]O + [H],84.6
C-C,[CH2]N(C)C(=O)CO + [CH2]O,80.5

CN(CCO)C(=O)CS:

bond,radicals formed,bond dissociation enthalpy (kcal/mol)
O-H,CN(CC[O])C(=O)CS + [H],106.1
C-O,[CH2]CN(C)C(=O)CS + [OH],96.0
C-H,CN([CH]CO)C(=O)CS + [H],94.0
C-H,[CH2]N(CCO)C(=O)CS + [H],92.9
C-H,CN(C[CH]O)C(=O)CS + [H],92.3
C-N,C[N]C(=O)CS + [CH2]CO,91.4
C-N,C[N]CCO + O=[C]CS,90.3
C-N,[CH3] + O=C(CS)[N]CCO,88.5
S-H,CN(CCO)C(=O)C[S] + [H],87.6
C-H,CN(CCO)C(=O)[CH]S + [H],84.2
C-C,[CH2]N(C)C(=O)CS + [CH2]O,80.7
C-C,CN([C]=O)CCO + [CH2]S,79.5
C-S,[CH2]C(=O)N(C)CCO + [SH],70.3

CN(CCc1ccccc1)C(=O)CC(=O)O:

bond,radicals formed,bond dissociation enthalpy (kcal/mol)
C-H,CN(CCc1cc[c]cc1)C(=O)CC(=O)O + [H],113.4
C-H,CN(CCc1c[c]ccc1)C(=O)CC(=O)O + [H],113.1
O-H,CN(CCc1ccccc1)C(=O)CC([O])=O + [H],113.0
C-O,CN(CCc1ccccc1)C(=O)C[C]=O + [OH],112.8
C-H,CN(CCc1[c]cccc1)C(=O)CC(=O)O + [H],112.6
C-C,[CH2]CN(C)C(=O)CC(=O)O + [c]1ccccc1,106.2
C-H,CN([CH]Cc1ccccc1)C(=O)CC(=O)O + [H],97.0
C-N,C[N]CCc1ccccc1 + O=[C]CC(=O)O,96.9
C-N,C[N]C(=O)CC(=O)O + [CH2]Cc1ccccc1,94.6
C-H,[CH2]N(CCc1ccccc1)C(=O)CC(=O)O + [H],94.3
C-N,[CH3] + O=C(O)CC(=O)[N]CCc1ccccc1,93.6
C-H,CN(CCc1ccccc1)C(=O)[CH]C(=O)O + [H],92.7
C-C,[CH2]C(=O)N(C)CCc1ccccc1 + O=[C]O,91.5
C-H,CN(C[CH]c1ccccc1)C(=O)CC(=O)O + [H],90.5
C-C,CN([C]=O)CCc1ccccc1 + [CH2]C(=O)O,83.8
C-C,[CH2]N(C)C(=O)CC(=O)O + [CH2]c1ccccc1,73.2